Computed tautomers (isolated molecules, 298.15 K, from a machine-learned potential, ±1.5 kJ/mol)

{"tautomer_a": "CCOC=CC(N)=O", "tautomer_b": "CCOC=CC(=N)O", "delta_h_a_to_b_kj_per_mol": 46, "delta_g_a_to_b_kj_per_mol": 49}
{"tautomer_a": "C=CCC=CC=CN", "tautomer_b": "C=CCC=CCC=N", "delta_h_a_to_b_kj_per_mol": 14, "delta_g_a_to_b_kj_per_mol": 13}